## Binding of pairs of molecules (calculated, isolated molecules, best geometry found, against the relaxed molecules far apart, ±0.1 kcal/mol)

pair: interaction energy (kcal/mol)
C[C@@H]1C=CC1 with COC: -2.7
CC(=N)C1CC1 with Cc1ccccc1: -5.4
[C-]#[N+]CC(=O)O with c1cc[nH]c1: -8.0
C=C(C)C=O with F: -9.6

22
C[C@@H]1C=CC1 and COC, interaction energy -2.7 kcal/mol
C -1.551 2.537 -0.407
C -0.780 1.259 -0.145
C -1.510 0.166 0.613
C -0.669 0.190 1.656
C 0.202 1.283 1.073
H -0.896 3.314 -0.804
H -1.998 2.907 0.516
H -2.352 2.373 -1.128
H -0.294 0.906 -1.056
H -2.397 -0.409 0.384
H -0.616 -0.367 2.581
H 0.201 2.225 1.622
H 1.225 0.995 0.834
C 1.791 -2.031 0.395
O 1.649 -1.181 -0.719
C 0.792 -1.750 -1.679
H 2.437 -1.529 1.109
H 0.822 -2.227 0.863
H 2.244 -2.985 0.107
H 0.730 -1.058 -2.514
H -0.209 -1.909 -1.265
H 1.181 -2.709 -2.037

19
[C-]#[N+]CC(=O)O and c1cc[nH]c1, interaction energy -8.0 kcal/mol
C 1.797 -2.336 -1.163
N 1.798 -1.328 -0.570
C 1.734 -0.104 0.131
C 1.373 -0.314 1.585
O 1.065 -1.350 2.098
O 1.449 0.862 2.232
H 2.692 0.409 0.072
H 0.973 0.536 -0.320
H 1.190 0.692 3.146
C -1.371 1.411 -1.143
C -1.713 1.017 0.179
C -1.632 -0.355 0.231
N -1.263 -0.798 -1.009
C -1.095 0.264 -1.853
H -1.343 2.413 -1.534
H -1.990 1.661 0.995
H -1.798 -1.045 1.039
H -1.062 -1.753 -1.241
H -0.802 0.119 -2.877